Electron affinities of radicals, computed (gas phase, 298.15 K, from a machine-learned potential, ±0.6 kcal/mol):

{"radical": "O=C([CH]c1ccccc1)ON=CCCO", "anion": "O=C([CH-]c1ccccc1)ON=CCCO", "electron_affinity_kcal_per_mol": 49.0}
{"radical": "[O]CCC=NOC(=O)Cc1ccccc1", "anion": "O=C(Cc1ccccc1)ON=CCC[O-]", "electron_affinity_kcal_per_mol": 61.7}
{"radical": "O=C(O)C=NOC(=O)[CH]C(F)F", "anion": "O=C(O)C=NOC(=O)[CH-]C(F)F", "electron_affinity_kcal_per_mol": 78.8}
{"radical": "[O]C(=O)C=NOC(=O)CC(F)F", "anion": "O=C([O-])C=NOC(=O)CC(F)F", "electron_affinity_kcal_per_mol": 101.7}